## Enthalpies of isomers of C12H18N2, calculated (gas phase, 298.15 K, machine-learned potential, ±0.2 kcal/mol)

| isomer | ΔH relative to the lowest isomer listed (kcal/mol) |
| --- | --- |
| CN(C)C/C=C/c1cccc(CN)c1 | 0.0 |
| CN(C)C/C=C\c1cccc(CN)c1 | 1.9 |